# Geometry and vibrations (calculated, isolated molecules, Å, at the energy minimum)

## C=COC/C=C/CC#N, C7H9NO

18
C=COC/C=C/CC#N
H 0.788 -0.783 -1.446
C 0.746 -0.066 -0.619
H -1.493 0.679 0.744
O 0.037 1.087 -1.023
H -1.764 -0.115 3.143
C 0.077 -0.686 0.561
H -0.063 2.607 -2.325
H 2.250 0.575 -2.606
H 0.553 -1.581 0.946
C 0.543 1.743 -2.095
C -1.025 -0.213 1.135
C -1.028 -2.032 2.817
H 1.777 0.202 -0.368
C -1.705 -0.834 2.325
H 1.888 2.066 -3.638
H -2.733 -1.103 2.073
N -0.471 -2.976 3.185
C 1.624 1.429 -2.809

Vibrational wavenumbers, cm⁻¹: 53, 61, 94, 152, 189, 224, 265, 280, 347, 358, 538, 608, 709, 719, 737, 836, 862, 950, 965, 989, 1000, 1002, 1055, 1056, 1107, 1241, 1250, 1273, 1294, 1340, 1358, 1367, 1422, 1453, 1475, 1510, 1681, 1739, 2301, 3002, 3036, 3052, 3088, 3162, 3184, 3197, 3210, 3277
Zero-point energy: 383 kJ/mol
Entropy at 298.15 K (vibrations below 60 cm^-1 counted as 60): 408.8 J/(mol K)
Rotational constants (GHz): 6.248, 0.595, 0.547

## C=COC/C=C\CC#N, C7H9NO

18
C=COC/C=C\CC#N
C -0.575 -1.428 -1.881
H 0.530 0.470 -0.254
H 0.273 -0.749 -1.846
H -1.523 -1.080 1.460
C -1.522 -0.927 -2.882
H 2.238 0.869 2.900
H -1.955 -2.384 -0.463
C -0.078 0.331 0.643
C -0.993 -0.841 0.547
C 1.641 1.118 2.034
H -0.658 1.248 0.796
C 1.799 2.265 1.373
H 1.219 2.543 0.508
N -2.278 -0.530 -3.661
C -1.227 -1.586 -0.533
H -0.205 -2.393 -2.228
H 2.548 2.956 1.723
O 0.767 0.119 1.764

Vibrational wavenumbers, cm⁻¹: 19, 32, 74, 125, 202, 240, 291, 329, 359, 444, 545, 562, 608, 712, 750, 835, 913, 940, 968, 987, 990, 1010, 1028, 1046, 1136, 1234, 1243, 1264, 1295, 1324, 1350, 1390, 1446, 1456, 1477, 1518, 1680, 1727, 2298, 3012, 3065, 3069, 3125, 3168, 3182, 3187, 3212, 3276
Zero-point energy: 384 kJ/mol
Entropy at 298.15 K (vibrations below 60 cm^-1 counted as 60): 410.4 J/(mol K)
Rotational constants (GHz): 3.766, 0.644, 0.582